Calculated positions (Å), displacements from the relaxed shape (Å), forces (eV/Å, ±0.009) and work on the way back, half of force times distance (eV), distorted molecules. Atoms in the order of the SMILES, hydrogens last

S/C=C(\c1ccncc1)C1CC1

atom	x (Å)	y (Å)	z (Å)	dx (Å)	dy (Å)	dz (Å)	Fx (eV/Å)	Fy (eV/Å)	Fz (eV/Å)	work (eV)
S1	-1.291	-1.700	2.527	0.002	-0.014	0.011	0.231	0.594	-0.602	0.007
C2	0.147	-1.463	1.501	0.024	0.006	-0.010	-0.111	-0.730	0.656	0.007
C3	0.397	-0.540	0.571	0.020	-0.008	-0.015	-0.399	0.629	0.014	0.007
C4	-0.575	0.528	0.200	0.014	0.000	-0.018	-0.726	-0.095	-0.019	0.005
C5	-1.861	0.210	-0.312	-0.014	-0.013	-0.011	1.502	2.020	0.566	0.027
C6	-2.699	1.269	-0.686	0.004	0.011	-0.026	0.391	-0.938	0.218	0.007
N7	-2.396	2.550	-0.583	0.003	-0.003	-0.045	0.650	0.572	0.666	0.015
C8	-1.209	2.837	-0.013	-0.018	-0.001	0.031	0.148	-0.015	-0.567	0.010
C9	-0.261	1.887	0.362	0.002	0.009	0.024	-1.718	-0.743	-0.812	0.015
C10	1.707	-0.486	-0.111	0.024	0.005	0.021	0.004	-0.802	-1.000	0.012
C11	1.780	-0.993	-1.549	0.020	0.003	-0.001	-2.412	-1.702	1.647	0.027
C12	2.459	-1.754	-0.448	0.010	-0.012	-0.010	-2.370	-0.329	0.223	0.011
H13	-1.971	-0.588	2.126	-0.023	-0.007	-0.013	0.335	-0.508	0.188	0.003
H14	0.933	-2.201	1.723	0.052	0.008	-0.009	-0.486	0.351	-0.016	0.011
H15	-2.119	-0.799	-0.382	0.033	0.007	0.050	-0.616	-1.273	-0.305	0.022
H16	-3.664	1.060	-1.080	0.016	0.023	-0.011	-0.644	-0.215	-0.356	0.006
H17	-0.963	3.890	0.063	-0.009	0.000	0.012	-0.109	-0.038	0.093	-0.001
H18	0.671	2.180	0.724	-0.025	-0.003	-0.009	1.293	0.464	0.615	0.020
H19	2.303	0.387	0.069	0.023	-0.003	-0.001	0.227	0.303	0.171	-0.002
H20	0.859	-1.452	-1.960	-0.003	-0.013	-0.005	0.673	0.416	0.419	0.005
H21	2.317	-0.472	-2.237	-0.047	-0.025	0.017	1.596	1.354	-1.665	0.069
H22	3.484	-1.706	-0.401	-0.042	-0.009	-0.014	2.144	-0.025	0.142	0.046
H23	2.001	-2.710	-0.136	-0.018	-0.025	0.001	0.393	0.709	-0.275	0.013

Sum of the work: 0.341 eV. Energy above the relaxed shape: 0.334 eV

CO[C@](C)(O)C1CCC1

atom	x (Å)	y (Å)	z (Å)	dx (Å)	dy (Å)	dz (Å)	Fx (eV/Å)	Fy (eV/Å)	Fz (eV/Å)	work (eV)
C1	-1.759	-1.819	0.949	0.000	0.000	0.000	0.569	0.568	-0.307	0.000
O2	-0.705	-1.155	0.278	0.000	0.000	0.000	0.076	0.924	0.239	0.000
C3	-0.794	0.538	0.287	-0.016	0.283	0.002	-0.047	-7.960	-1.292	1.127
C4	-0.889	0.827	1.684	0.000	0.000	0.000	-0.272	2.106	1.463	0.000
O5	-1.932	0.690	-0.410	0.000	0.000	0.000	-1.088	1.854	-0.217	0.000
C6	0.471	0.745	-0.420	0.000	0.000	0.000	0.582	1.808	-0.344	0.000
C7	0.809	0.182	-1.822	0.000	0.000	0.000	-0.277	-0.141	0.032	0.000
C8	2.300	0.220	-1.417	0.000	0.000	0.000	-0.084	0.076	0.041	0.000
C9	1.857	0.263	0.062	0.000	0.000	0.000	-0.143	-0.078	0.213	0.000
H10	-1.651	-1.748	2.033	0.000	0.000	0.000	-0.078	-0.068	0.149	0.000
H11	-2.730	-1.417	0.657	0.000	0.000	0.000	-0.181	-0.012	0.007	0.000
H12	-1.699	-2.863	0.659	0.000	0.000	0.000	-0.076	-0.105	0.014	0.000
H13	-0.083	0.442	2.307	0.000	0.000	0.000	0.041	-0.061	-0.460	0.000
H14	-1.846	0.570	2.133	0.000	0.000	0.000	0.013	-0.046	-0.271	0.000
H15	-0.817	1.911	1.638	0.000	0.000	0.000	-0.069	0.528	0.965	0.000
H16	-1.826	0.421	-1.327	0.000	0.000	0.000	0.349	-0.049	0.198	0.000
H17	0.430	1.834	-0.449	0.000	0.000	0.000	0.825	0.530	-0.488	0.000
H18	0.504	0.764	-2.690	0.000	0.000	0.000	0.009	0.026	0.007	0.000
H19	0.454	-0.843	-1.917	0.000	0.000	0.000	-0.009	0.040	0.044	0.000
H20	2.928	-0.609	-1.734	0.000	0.000	0.000	-0.064	0.004	0.034	0.000
H21	2.767	1.156	-1.719	0.000	0.000	0.000	-0.003	0.015	0.002	0.000
H22	1.784	-0.737	0.482	0.000	0.000	0.000	-0.059	0.022	-0.013	0.000
H23	2.410	0.909	0.741	0.000	0.000	0.000	-0.015	0.017	-0.015	0.000

Sum of the work: 1.127 eV. Energy above the relaxed shape: 1.311 eV